Computed reaction thermochemistry (isolated molecules, 298.15 K, ±0.03 eV)

reaction	type	ΔH (eV)	Gibbs energy of reaction (eV)	log10 K
CSc1nc(C(N)=O)co1 = CSc1nc(C#N)co1 + water (O)	reverse of the addition of water to the C≡N bond	1.006	0.524	-8.8